Computed conformers (isolated molecules, atoms numbered as in the SMILES, hydrogens last, machine-learned potential, ±0.1 kcal/mol)

O=[N+]([O-])C1=C[C@@H]1S

conformer	shape	energy above the lowest (kcal/mol)
1	O1-N2-C4-C5 169°; C5-C6-S7-H10 -131°	0.00
2	O1-N2-C4-C5 168°; C5-C6-S7-H10 93°	0.18
3	O1-N2-C4-C5 152°; C5-C6-S7-H10 -60°	0.44

O=[N+]([O-])[C@@H]1C=C1CCO

conformer	shape	energy above the lowest (kcal/mol)
1	O1-N2-C4-C5 34°; C5-C6-C7-C8 -112°; C6-C7-C8-O9 63°; C7-C8-O9-H16 -75°; hydrogen bond O9-H···O1 2.04 Å	0.00
2	O1-N2-C4-C5 30°; C5-C6-C7-C8 144°; C6-C7-C8-O9 -62°; C7-C8-O9-H16 177°	3.14
3	O1-N2-C4-C5 -148°; C5-C6-C7-C8 -5°; C6-C7-C8-O9 63°; C7-C8-O9-H16 -178°	3.39
4	O1-N2-C4-C5 178°; C5-C6-C7-C8 167°; C6-C7-C8-O9 68°; C7-C8-O9-H16 -83°	3.74
5	O1-N2-C4-C5 39°; C5-C6-C7-C8 168°; C6-C7-C8-O9 56°; C7-C8-O9-H16 60°	4.02

O=[N+]([O-])c1ccc(C2=C[C@@H]2[C@H]2CO2)cc1

conformer	shape	energy above the lowest (kcal/mol)
1	O1-N2-C4-C5 180°; C6-C7-C8-C9 -6°; C9-C10-C11-C12 137°	0.00
2	O1-N2-C4-C5 -178°; C6-C7-C8-C9 -180°; C9-C10-C11-C12 -10°	1.50

OB(O)C1=C[C@@H]1Oc1ccccc1

conformer	shape	energy above the lowest (kcal/mol)
1	H14-O1-B2-O3 -179°; O1-B2-O3-H15 -1°; O1-B2-C4-C5 142°; C5-C6-O7-C8 -140°; C6-O7-C8-C9 -8°	0.00
2	H14-O1-B2-O3 179°; O1-B2-O3-H15 0°; O1-B2-C4-C5 127°; C5-C6-O7-C8 89°; C6-O7-C8-C9 176°	1.52
3	H14-O1-B2-O3 -179°; O1-B2-O3-H15 179°; O1-B2-C4-C5 141°; C5-C6-O7-C8 -138°; C6-O7-C8-C9 -9°	1.55

OB(O)C1=C[C@@H]1c1ccc(Cl)cc1

conformer	shape	energy above the lowest (kcal/mol)
1	H14-O1-B2-O3 0°; O1-B2-O3-H15 179°; O1-B2-C4-C5 -38°; C5-C6-C7-C8 154°	0.00
2	H14-O1-B2-O3 179°; O1-B2-O3-H15 1°; O1-B2-C4-C5 -26°; C5-C6-C7-C8 152°	1.05
3	H14-O1-B2-O3 -180°; O1-B2-O3-H15 180°; O1-B2-C4-C5 133°; C5-C6-C7-C8 149°	1.24

OB(O)[C@@H]1C=C1F

conformer	shape	energy above the lowest (kcal/mol)
1	H8-O1-B2-O3 0°; O1-B2-O3-H9 179°; O1-B2-C4-C5 -154°	0.00
2	H8-O1-B2-O3 180°; O1-B2-O3-H9 -1°; O1-B2-C4-C5 -154°	1.17
3	H8-O1-B2-O3 180°; O1-B2-O3-H9 179°; O1-B2-C4-C5 -156°	2.02